**Computed conformers of C/N=C(/Cc1ccc(F)cc1)N(C)C (isolated molecules, atoms numbered as in the SMILES, hydrogens last, machine-learned potential, ±0.1 kcal/mol)**

{"conformer": "1", "shape": "N2-C3-C4-C5 110°; C3-C4-C5-C6 130°; N2-C3-N12-C13 160°", "relative_energy_kcal_per_mol": 0.00}
{"conformer": "2", "shape": "N2-C3-C4-C5 -114°; C3-C4-C5-C6 44°; N2-C3-N12-C13 61°", "relative_energy_kcal_per_mol": 0.03}
{"conformer": "3", "shape": "N2-C3-C4-C5 -90°; C3-C4-C5-C6 52°; N2-C3-N12-C13 163°", "relative_energy_kcal_per_mol": 0.89}